Enthalpies of isomers (calculated, isolated molecules, 298.15 K):

**C9H17NO2 (±0.9 kJ/mol)**

isomer,relative enthalpy (kJ/mol)
CC(C)[C@H]1CCC[C@H](C(N)=O)O1,6.1
CC(C)[C@H]1CCC[C@@H](C(N)=O)O1,0.0

**C10H14F4O3 (±1.1 kJ/mol)**

isomer,relative enthalpy (kJ/mol)
COC(=O)[C@H]1CCC[C@](F)(OCC(F)(F)F)C1,5.3
COC(=O)[C@H]1CCC[C@@](F)(OCC(F)(F)F)C1,0.0

**C5H5NO3 (±0.8 kJ/mol)**

isomer,relative enthalpy (kJ/mol)
O/N=C/c1cc(O)co1,4.6
O/N=C\c1cc(O)co1,0.0

**C13H18O2 (±3 kJ/mol)**

isomer,relative enthalpy (kJ/mol)
CC(=O)Oc1cccc(CCC(C)C)c1,13.4
CCc1cccc(C(=O)OCC(C)C)c1,0.0